Geometry and vibrations (calculated, isolated molecules, Å, at the energy minimum)

CCC/C=C/CNC(C)=O, C8H15NO:

25
C8H15NO
C -0.982 -2.101 4.276
H 1.336 0.268 2.081
C -0.198 0.785 -0.713
C 0.590 0.999 -4.490
C 0.670 1.329 -3.007
C 0.009 -1.218 3.557
C -0.242 0.437 -2.167
H 1.696 1.219 -2.653
H -1.981 -2.067 3.846
C 0.253 -0.020 0.249
H 0.397 2.375 -2.845
O 1.177 -1.156 3.897
H -0.425 1.136 -4.864
H 0.044 -0.609 -2.301
H 0.013 1.407 1.816
H 0.873 -0.038 -4.672
H -0.613 -3.123 4.252
C 0.323 0.367 1.693
H 1.252 1.634 -5.076
H -1.460 -0.630 2.266
H -0.531 1.784 -0.441
N -0.496 -0.503 2.516
H -1.267 0.537 -2.538
H -1.028 -1.789 5.317
H 0.591 -1.022 0.002

Vibrational wavenumbers, cm⁻¹: 10, 37, 47, 60, 86, 103, 151, 225, 245, 289, 298, 320, 426, 450, 510, 535, 629, 636, 748, 796, 876, 886, 911, 996, 1000, 1014, 1047, 1058, 1066, 1095, 1124, 1134, 1176, 1246, 1266, 1282, 1301, 1317, 1338, 1342, 1384, 1401, 1409, 1418, 1480, 1487, 1495, 1500, 1501, 1508, 1516, 1554, 1724, 1748, 3016, 3033, 3035, 3044, 3058, 3059, 3079, 3109, 3111, 3117, 3123, 3144, 3144, 3148, 3655
Zero-point energy: 138.8 kcal/mol
Entropy at 298.15 K (vibrations below 60 cm^-1 counted as 60): 471.3 J/(mol K)
Rotational constants (GHz): 4.986, 0.349, 0.342

CCC/C=C/COC(C)=O, C8H14O2:

24
C8H14O2
C 1.846 0.764 -0.573
C 2.858 -0.352 2.789
H -3.789 -0.348 -1.530
H -1.495 -1.351 -1.706
C 0.658 -0.050 -0.957
H 1.880 -0.453 3.256
H -3.075 1.226 -1.261
C -1.669 -0.285 -1.868
H -1.840 -0.146 -2.938
H 3.276 0.603 3.099
H -0.504 1.565 -1.585
H 1.683 1.816 -0.791
H 2.746 0.416 -1.075
O 2.080 0.720 0.854
H -3.729 0.192 0.908
H 0.736 -1.122 -0.816
C -2.833 -0.139 0.386
C 2.694 -0.390 1.299
H 3.498 -1.170 3.101
O 3.046 -1.292 0.582
C -2.920 0.156 -1.104
H -2.717 -1.210 0.560
H -1.975 0.362 0.834
C -0.454 0.486 -1.461

Vibrational wavenumbers, cm⁻¹: 24, 44, 62, 71, 93, 132, 155, 223, 245, 301, 336, 353, 448, 484, 515, 610, 664, 777, 821, 854, 880, 902, 961, 990, 1005, 1025, 1056, 1072, 1076, 1103, 1125, 1188, 1244, 1273, 1290, 1302, 1322, 1338, 1377, 1380, 1402, 1419, 1421, 1481, 1486, 1488, 1492, 1497, 1507, 1514, 1725, 1795, 3026, 3031, 3036, 3066, 3070, 3077, 3078, 3110, 3119, 3119, 3140, 3142, 3169, 3182
Zero-point energy: 131.1 kcal/mol
Entropy at 298.15 K (vibrations below 60 cm^-1 counted as 60): 461.5 J/(mol K)
Rotational constants (GHz): 2.397, 0.546, 0.496

CCC/C=C/COOC, C7H14O2:

23
C7H14O2
C 1.725 -1.075 -1.012
H 3.438 0.200 -0.741
H 1.869 -1.670 -0.109
C 2.358 0.300 -0.858
H 0.016 1.881 -0.678
C 1.802 1.075 0.338
H 2.163 -1.621 -1.847
C -2.048 1.232 0.909
H -1.148 -1.843 0.500
H -2.837 -2.424 0.441
H 2.336 2.025 0.423
C -0.593 0.953 1.084
C -2.061 -1.878 -0.095
O -2.838 0.050 0.839
H 0.653 -0.993 -1.186
H -0.305 0.398 1.971
H -2.225 1.842 0.021
H 1.991 0.518 1.258
H -1.863 -2.359 -1.051
C 0.336 1.342 0.211
O -2.500 -0.578 -0.428
H -2.465 1.744 1.778
H 2.197 0.883 -1.768

Vibrational wavenumbers, cm⁻¹: 46, 56, 75, 105, 126, 180, 212, 238, 262, 323, 367, 427, 456, 475, 546, 773, 806, 821, 880, 900, 964, 996, 1008, 1042, 1067, 1069, 1104, 1116, 1178, 1184, 1217, 1245, 1283, 1295, 1316, 1333, 1370, 1380, 1396, 1419, 1454, 1476, 1479, 1485, 1497, 1506, 1511, 1521, 1726, 3024, 3028, 3032, 3034, 3040, 3068, 3077, 3093, 3107, 3107, 3120, 3123, 3132, 3144
Zero-point energy: 127.0 kcal/mol
Entropy at 298.15 K (vibrations below 60 cm^-1 counted as 60): 438.1 J/(mol K)
Rotational constants (GHz): 2.325, 0.908, 0.701

CCC/C=C\COS(C)(=O)=O, C7H14O3S:

25
C7H14O3S
H 2.172 -0.431 -3.144
O 1.524 -0.213 -0.539
C -2.349 0.825 0.856
C -1.276 0.457 1.887
H 1.349 -1.977 -3.498
H -0.977 -0.580 1.728
H -2.679 0.841 -1.285
H -3.243 0.234 1.062
H -2.630 1.873 0.986
H 0.393 -0.571 -2.945
H -0.302 2.404 2.124
C 1.580 -0.238 0.922
S 1.574 -1.632 -1.230
C 1.136 1.101 1.400
H 2.608 -0.453 1.205
H -1.637 -0.471 -0.722
C -1.894 0.579 -0.576
H 1.875 1.891 1.373
C -0.101 1.381 1.821
H 0.933 -1.037 1.272
O 0.439 -2.393 -0.815
H -1.010 1.171 -0.813
C 1.347 -1.084 -2.879
H -1.709 0.517 2.887
O 2.874 -2.195 -1.076

Vibrational wavenumbers, cm⁻¹: 10, 28, 47, 70, 112, 140, 205, 208, 259, 292, 298, 319, 338, 385, 477, 503, 539, 560, 578, 727, 784, 803, 851, 878, 908, 946, 965, 988, 994, 1008, 1011, 1071, 1082, 1108, 1177, 1210, 1250, 1275, 1290, 1300, 1356, 1366, 1378, 1392, 1397, 1424, 1448, 1464, 1468, 1492, 1499, 1509, 1516, 1531, 1711, 3032, 3033, 3040, 3074, 3075, 3083, 3095, 3111, 3115, 3139, 3144, 3179, 3181, 3190
Zero-point energy: 132.1 kcal/mol
Entropy at 298.15 K (vibrations below 60 cm^-1 counted as 60): 474.9 J/(mol K)
Rotational constants (GHz): 1.614, 0.583, 0.499

CCC/C=C/CS(C)(=O)=O, C7H14O2S:

24
C7H14O2S
H 2.085 -0.015 -0.942
H -1.084 -1.682 1.967
C -0.873 -2.116 0.990
H 2.177 3.751 -1.212
H -3.815 -0.454 -0.585
C 0.201 -1.387 0.255
H 0.495 -1.800 -0.702
H 2.766 2.268 -1.959
H 1.107 2.427 0.611
C 1.393 1.933 -0.320
C 0.772 -0.271 0.711
H -0.646 -3.176 1.119
C -2.885 -0.458 -0.021
H 3.386 2.768 -0.389
H -3.048 -0.066 0.979
O -3.376 -2.837 0.904
H 0.499 1.908 -0.947
C 2.491 2.728 -1.010
O -2.132 -2.625 -1.238
H 2.736 0.535 0.594
H 0.451 0.128 1.670
C 1.827 0.500 -0.014
S -2.412 -2.157 0.089
H -2.115 0.096 -0.548

Vibrational wavenumbers, cm⁻¹: 31, 46, 72, 105, 115, 190, 202, 246, 249, 275, 302, 336, 354, 428, 465, 517, 549, 697, 750, 770, 831, 875, 901, 920, 970, 980, 1000, 1032, 1065, 1098, 1124, 1130, 1175, 1204, 1259, 1270, 1298, 1321, 1338, 1350, 1356, 1378, 1397, 1419, 1447, 1461, 1464, 1487, 1501, 1508, 1516, 1721, 3019, 3031, 3037, 3055, 3059, 3063, 3080, 3112, 3120, 3121, 3123, 3169, 3170, 3178
Zero-point energy: 128.4 kcal/mol
Entropy at 298.15 K (vibrations below 60 cm^-1 counted as 60): 460.4 J/(mol K)
Rotational constants (GHz): 2.730, 0.429, 0.412